## Computed electron affinities of radicals (isolated molecules, 298.15 K, machine-learned potential, ±0.4 kcal/mol)

{"radical": "[C-]#[N+]CC([O])=O", "anion": "[C-]#[N+]CC(=O)[O-]", "electron_affinity_kcal_per_mol": 95.9}